Reaction enthalpies from bond strengths (computed, isolated molecules, 298.15 K, bond dissociation enthalpies in kJ/mol, machine-learned potential, ±2 kJ/mol)

C#CCCOCOCCC#C + S → C#CS + C#CCCOCOCC
Broken: C-C in C#CCCOCOCCC#C 525, S-H in S 380
Formed: C-S in C#CS 450, C-H in C#CCCOCOCC 428
ΔH = 905 - 878 = 27 kJ/mol